Proton affinities (calculated, isolated molecules, 298.15 K, ±0.03 eV)

CC(=O)Nc1ncnc2ccccc12:

ion formed	atom	proton affinity (eV)
CC(=O)Nc1nc[nH+]c2ccccc12	N	9.789

CC(=O)Nc1ncnc2nc3c(cc12)CC(OC(F)(F)F)CC3:

ion formed	atom	proton affinity (eV)
CC(=O)Nc1ncnc2[nH+]c3c(cc12)CC(OC(F)(F)F)CC3	N	10.088
CC(=O)Nc1nc[nH+]c2nc3c(cc12)CC(OC(F)(F)F)CC3	N	10.069
CC(=O)Nc1[nH+]cnc2nc3c(cc12)CC(OC(F)(F)F)CC3	N	9.951

CC(=O)Nc1ncon1:

ion formed	atom	proton affinity (eV)
CC(=[OH+])Nc1ncon1	O	8.753